Calculated bonds broken and formed (isolated molecules, 298.15 K, bond dissociation enthalpies in kJ/mol, ±1.9 kJ/mol)

CCC(CC1CC1)=NC + water (O) → hydroxymethylcyclopropane (OCC1CC1) + CCC=NC
Broken: C-C in CCC(CC1CC1)=NC 345.9, O-H in water (O) 496.4
Formed: C-O in hydroxymethylcyclopropane (OCC1CC1) 384.6, C-H in CCC=NC 403.2
ΔH = 842.3 - 787.8 = 54.5 kJ/mol

CCC(N)C(=O)NCO + ammonia (N) → NCO + CCC(N)C(N)=O
Broken: C-N in CCC(N)C(=O)NCO 416.7, N-H in ammonia (N) 448.6
Formed: C-N in NCO 368.7, N-H in CCC(N)C(N)=O 474.7
ΔH = 865.3 - 843.4 = 21.9 kJ/mol

CC(CN)[N+](=O)[O-] + hydrogen bromide (Br) → CC(CBr)[N+](=O)[O-] + ammonia (N)
Broken: C-N in CC(CN)[N+](=O)[O-] 367.5, Br-H in hydrogen bromide (Br) 364.7
Formed: C-Br in CC(CBr)[N+](=O)[O-] 293.0, N-H in ammonia (N) 448.6
ΔH = 732.2 - 741.6 = -9.4 kJ/mol

OC(O)CF + ammonia (N) → NF + CC(O)O
Broken: F-C in OC(O)CF 470.8, N-H in ammonia (N) 448.6
Formed: F-N in NF 291.8, C-H in CC(O)O 432.1
ΔH = 919.4 - 723.9 = 195.5 kJ/mol

bromocyclobutane (BrC1CCC1) + chlorine (ClCl) → ClC1CCC1Br + hydrogen chloride (Cl)
Broken: C-H in bromocyclobutane (BrC1CCC1) 414.1, Cl-Cl in chlorine (ClCl) 242.0
Formed: C-Cl in ClC1CCC1Br 354.6, H-Cl in hydrogen chloride (Cl) 431.1
ΔH = 656.1 - 785.7 = -129.6 kJ/mol